# Enthalpies of isomers, computed (isolated molecules, 298.15 K)

## C14H29NOS (±3 kJ/mol)

isomer: enthalpy above the lowest of these (kJ/mol)
CCCO[C@@H](CN)C[C@H]1CCCC[C@@H](SC)C1: 0.0
CCOCC(C)(C)[C@@H]1CNCS[C@H]1C(C)(C)C: 15.0

## C10H16N2O3 (±1 kJ/mol)

O=CN1CCC[C@@H]2CCNC[C@@]21C(=O)O: 7.2
O=CN1CCC[C@@H]2CCNC[C@]21C(=O)O: 0.0

## C6H13ClNP (±0.8 kJ/mol)

C/N=C(\CCl)CP(C)C: 3.4
C/N=C(/CCl)CP(C)C: 0.0

## C13H12F3N (±3 kJ/mol)

N#C[C@@H](Cc1ccc(C(F)(F)F)cc1)C1CC1: 83.9
C=CC/N=C/C=C/c1ccc(C(F)(F)F)cc1: 137.1
CN(C)c1cccc2ccc(C(F)(F)F)cc12: 0.0